Geometry, calculated (isolated molecules, Å, at the energy minimum)

28
C11H13BrN2O
C -0.089 -1.500 1.073
H -1.678 -2.134 -0.210
H -1.062 -1.167 -2.065
H -0.812 -3.620 3.577
N -0.373 -3.235 2.760
C 1.062 2.480 -0.852
Br 0.878 5.017 -2.118
H -1.808 -0.461 0.325
H 2.275 1.015 0.830
C -0.465 2.583 -2.716
N -0.485 -0.849 -1.302
H -0.021 0.482 1.893
C -0.776 1.246 -2.504
C -0.175 0.514 -1.480
H 0.412 -3.703 2.354
C 0.449 3.193 -1.872
C -0.832 -2.051 2.276
C 1.532 0.352 0.386
H -1.507 0.763 -3.141
H -0.937 3.141 -3.510
C -1.108 -1.223 -0.029
H 1.791 2.969 -0.220
H 1.346 -0.530 2.330
O -1.774 -1.466 2.777
C 0.684 -0.255 1.505
H 2.079 -0.452 -0.115
H 0.620 -2.243 0.697
C 0.774 1.132 -0.652
SMILES: NC(=O)[C@@H]1CCc2cc(Br)ccc2NC1